**Bond dissociation enthalpy by substituent (computed, gas phase, 298.15 K, ±0.5 kcal/mol)**

| substituent | molecule | product | bond dissociation enthalpy (kcal/mol) |
| --- | --- | --- | --- |
| H | CC(C)C(C)C#N | C[C](C#N)C(C)C + [H] | 90.3 |
| phenyl | CC(C)C(C#N)Cc1ccccc1 | CC(C)[C](C#N)Cc1ccccc1 + [H] | 90.3 |
| vinyl | C=CCC(C#N)C(C)C | C=CC[C](C#N)C(C)C + [H] | 90.7 |
| phenoxy | CC(C)C(C#N)COc1ccccc1 | CC(C)[C](C#N)COc1ccccc1 + [H] | 91.0 |
| propargyl | C#CCCC(C#N)C(C)C | C#CCC[C](C#N)C(C)C + [H] | 91.5 |
| formyl | CC(C)C(C#N)CC=O | CC(C)[C](C#N)CC=O + [H] | 91.5 |

| substituent | molecule | product | bond dissociation enthalpy (kcal/mol) |
| --- | --- | --- | --- |
| methyl | CC(=O)Cc1cccc(C)c1 | CC(=O)Cc1cc[c]c(C)c1 + [H] | 112.8 |
| H | CC(=O)Cc1ccccc1 ((2-oxopropyl)benzene) | CC(=O)Cc1cc[c]cc1 + [H] | 112.9 |
| mercapto | CC(=O)Cc1cccc(S)c1 | CC(=O)Cc1cc[c]c(S)c1 + [H] | 113.3 |
| acetamido | CC(=O)Cc1cccc(NC(C)=O)c1 | CC(=O)Cc1cc[c]c(NC(C)=O)c1 + [H] | 113.3 |
| chloromethyl | CC(=O)Cc1cccc(CCl)c1 | CC(=O)Cc1cc[c]c(CCl)c1 + [H] | 113.4 |
| trifluoromethoxy | CC(=O)Cc1cccc(OC(F)(F)F)c1 | CC(=O)Cc1cc[c]c(OC(F)(F)F)c1 + [H] | 114.7 |

| substituent | molecule | product | bond dissociation enthalpy (kcal/mol) |
| --- | --- | --- | --- |
| 4-methylphenyl | COC(=O)Cc1cccc(-c2ccc(C)cc2)c1 | COC(=O)Cc1cc[c]c(-c2ccc(C)cc2)c1 + [H] | 112.7 |
| H | COC(=O)Cc1ccccc1 | COC(=O)Cc1cc[c]cc1 + [H] | 112.9 |
| 2-furyl | COC(=O)Cc1cccc(-c2ccco2)c1 | COC(=O)Cc1cc[c]c(-c2ccco2)c1 + [H] | 113.1 |
| diazomethyl | COC(=O)Cc1cccc(C=[N+]=[N-])c1 | COC(=O)Cc1cc[c]c(C=[N+]=[N-])c1 + [H] | 113.3 |
| dimethoxyphosphoryl | COC(=O)Cc1cccc(P(=O)(OC)OC)c1 | COC(=O)Cc1cc[c]c(P(=O)(OC)OC)c1 + [H] | 113.5 |
| phosphono | COC(=O)Cc1cccc(P(=O)(O)O)c1 | COC(=O)Cc1cc[c]c(P(=O)(O)O)c1 + [H] | 113.5 |
| azidocarbonyl | COC(=O)Cc1cccc(C(=O)N=[N+]=[N-])c1 | COC(=O)Cc1cc[c]c(C(=O)N=[N+]=[N-])c1 + [H] | 113.8 |
| nitroamino | COC(=O)Cc1cccc(N[N+](=O)[O-])c1 | COC(=O)Cc1cc[c]c(N[N+](=O)[O-])c1 + [H] | 114.3 |
| hydroperoxy | COC(=O)Cc1cccc(OO)c1 | COC(=O)Cc1cc[c]c(OO)c1 + [H] | 115.0 |
| methylperoxy | COOc1cccc(CC(=O)OC)c1 | COOc1[c]ccc(CC(=O)OC)c1 + [H] | 115.0 |
| nitrooxy | COC(=O)Cc1cccc(O[N+](=O)[O-])c1 | COC(=O)Cc1cc[c]c(O[N+](=O)[O-])c1 + [H] | 115.3 |
| methylsulfonyloxy | COC(=O)Cc1cccc(OS(C)(=O)=O)c1 | COC(=O)Cc1cc[c]c(OS(C)(=O)=O)c1 + [H] | 115.9 |